**Acidities, calculated (gas phase, 298.15 K, ±0.02 eV)**

NCCC=CC(=O)CCc1ccccc1

ion formed	atom	deprotonation enthalpy (eV)
NCCC=CC(=O)[CH-]Cc1ccccc1	C	15.301
[NH-]CCC=CC(=O)CCc1ccccc1	N	16.465

NCCC=CC(=O)CCl

ion formed	atom	deprotonation enthalpy (eV)
NCCC=CC(=O)[CH-]Cl	C	15.211
[NH-]CCC=CC(=O)CCl	N	16.560

NCCC=CC(=O)CF

ion formed	atom	deprotonation enthalpy (eV)
NCCC=CC(=O)[CH-]F	C	15.464
[NH-]CCC=CC(=O)CF	N	16.616

NCCC=CC(=O)CO

ion formed	atom	deprotonation enthalpy (eV)
NCCC=CC(=O)[CH-]O	C	15.196
NCCC=CC(=O)C[O-]	O	15.827
[NH-]CCC=CC(=O)CO	N	16.573

NCCC=CC(=O)CS

ion formed	atom	deprotonation enthalpy (eV)
NCCC=CC(=O)C[S-]	S	14.740
NCCC=CC(=O)[CH-]S	C	15.147

O=C(C=CCBr)CBr

ion formed	atom	deprotonation enthalpy (eV)
O=C(C=CCBr)[CH-]Br	C	15.146